Proton affinities (calculated, isolated molecules, 298.15 K, machine-learned potential, ±0.02 eV):

**NS(=O)(=O)c1ncon1**

ion formed             atom  proton affinity (eV)
NS(=O)(=O)c1noc[nH+]1  N     8.388
NS(=O)(=O)c1nco[nH+]1  N     8.178
NS(=O)(=[OH+])c1ncon1  O     7.826

**O=CC=CC=CC1CC1**

ion formed          atom  proton affinity (eV)
[OH+]=CC=CC=CC1CC1  O     9.252

**C=CC1NC(Cl)CCC1(C(=O)NCNC)C(=O)OC**

ion formed                              atom  proton affinity (eV)
C=CC1NC(Cl)CCC1(C(=O)NC[NH2+]C)C(=O)OC  N     10.130
C=CC1[NH2+]C(Cl)CCC1(C(=O)NCNC)C(=O)OC  N     9.923

**COC(=O)c1cc(CO)ccc1C(N)=O**

ion formed                      atom  proton affinity (eV)
COC(=O)c1cc(CO)ccc1C(N)=[OH+]   O     9.866
COC(=O)c1cc(C[OH2+])ccc1C(N)=O  O     8.172